Deprotonation enthalpies (computed, gas phase, 298.15 K, ±2 kJ/mol)

**CCC1(S(=O)(=O)Nc2[nH]nnc2C#COC)OCC1Cl**

| ion formed | atom | deprotonation enthalpy (kJ/mol) |
| --- | --- | --- |
| CCC1(S(=O)(=O)[N-]c2[nH]nnc2C#COC)OCC1Cl | N | 1311.6 |
| CCC1(S(=O)(=O)Nc2[n-]nnc2C#COC)OCC1Cl | N | 1382.9 |

**CCC1(S(C)(=O)=O)CCCC2CCC21**

| ion formed | atom | deprotonation enthalpy (kJ/mol) |
| --- | --- | --- |
| [CH2-]S(=O)(=O)C1(CC)CCCC2CCC21 | C | 1525.7 |

**CCC12CCCCC1(NC(C)=O)CCC2O**

| ion formed | atom | deprotonation enthalpy (kJ/mol) |
| --- | --- | --- |
| CCC12CCCCC1([N-]C(C)=O)CCC2O | N | 1458.9 |
| CCC12CCCCC1(NC(C)=O)CCC2[O-] | O | 1476.8 |
| [CH2-]C(=O)NC12CCCCC1(CC)C(O)CC2 | C | 1542.7 |

**CCC12CCCCC1N2**

| ion formed | atom | deprotonation enthalpy (kJ/mol) |
| --- | --- | --- |
| CCC12CCCCC1[N-]2 | N | 1611.5 |

**CCC1C(B(O)O)CSC1C(=O)O**

| ion formed | atom | deprotonation enthalpy (kJ/mol) |
| --- | --- | --- |
| CCC1C(B(O)O)CSC1C(=O)[O-] | O | 1411.2 |
| CCC1C(B([O-])O)CSC1C(=O)O | O | 1454.5 |
| CCC1[C-](C(=O)O)SCC1B(O)O | C | 1506.3 |